Computed geometry (isolated molecules, Å, at the energy minimum):

11
C3H4O4
H 0.1654 0.2345 -1.6698
C 0.0426 -0.0066 -0.6178
H 1.4339 -1.1989 0.7965
O -1.2833 -1.1186 0.5214
H -1.3561 0.9721 0.8202
C -1.3079 0.2431 0.0167
H -2.1174 0.3764 -0.6971
O 1.8732 -0.3421 0.9143
O 1.4858 1.7152 0.1396
C 1.2106 0.5500 0.1778
O -0.1467 -1.4251 -0.4016
SMILES: O=C(O)[C@@H]1COO1

10
C3H4O3
C -0.8816 0.7534 0.1552
C 0.3542 -0.0603 0.4460
H 1.5677 -1.3316 -0.9087
O -0.0452 1.6809 -0.5827
H -1.3219 1.2359 1.0251
O -0.3174 -2.0366 -0.7061
C 0.5592 -1.2446 -0.4717
H 0.5524 -0.3479 1.4791
H -1.6352 0.2904 -0.4754
O 1.1678 1.0604 0.0393
SMILES: O=C[C@@H]1COO1

20
C8H7NO4
C 0.7331 0.3984 -0.6877
H -1.5718 -0.0330 -2.4896
H 0.2477 -1.3904 2.7119
N 2.6796 -1.6920 1.7041
C 0.3598 -0.8870 1.7650
C -0.5006 0.4704 -0.0394
O -1.2186 2.3886 -1.3893
H -1.6272 -0.0929 1.6989
H 0.8692 0.9120 -1.6286
C -1.6386 1.1994 -0.6739
C 1.7832 -0.3058 -0.1178
O 3.7548 -1.6794 1.1247
H -3.2522 0.3380 -1.9693
C 1.5719 -0.9407 1.0971
O -2.0959 2.0009 -2.5385
C -2.2198 0.6772 -1.9757
C -0.6766 -0.1648 1.1880
H 2.7495 -0.3703 -0.5921
H -2.4027 1.4543 0.0626
O 2.4553 -2.2831 2.7497
SMILES: O=[N+]([O-])c1ccc([C@@H]2COO2)cc1

15
C4H8O3
H -0.5985 1.4868 -1.2021
C 0.0630 0.9879 -0.4921
O -0.5990 -1.6127 1.1280
O -1.4927 -0.7910 0.2578
H 1.4711 -0.6581 -0.5568
H -1.4541 1.1545 1.0376
H -0.3771 -0.2541 2.7110
C -0.7582 0.4162 0.6425
C -0.0348 -0.4065 1.6890
H 1.5990 0.4749 -1.8970
H 0.7168 1.7542 -0.0646
O 0.1016 -0.8487 -2.0985
C 0.8911 -0.0406 -1.2510
H -0.5808 -1.2441 -1.5470
H 1.0526 -0.4187 1.6432
SMILES: OCC[C@@H]1COO1

17
C7H7NO2
C -1.3751 1.9654 -0.1103
H -1.4436 0.4186 -1.6590
O -2.7122 1.6620 0.3424
H -1.3732 2.7554 -0.8566
H 2.8275 -1.5810 -1.3998
N 2.2645 -1.6623 0.5744
H -0.5680 -0.3902 1.8911
C 1.3211 -1.3281 1.4599
C -1.2372 0.5331 -0.5935
C 2.0582 -1.2993 -0.6928
C -0.0356 -0.2540 -0.1897
H 0.8137 -0.3572 -2.1687
H -0.7205 2.2076 0.7269
C 0.1672 -0.6265 1.1355
C 0.9313 -0.6085 -1.1231
H 1.4991 -1.6389 2.4810
O -2.4169 0.2038 0.1822
SMILES: c1cc([C@@H]2COO2)ccn1

21
C9H10O2
C -1.0671 -2.3112 0.4144
H 1.6749 0.6173 -2.9789
H -0.1328 -2.8474 0.5568
C 0.1942 0.4563 -1.4358
C 2.0577 1.6914 0.2089
C -0.1329 0.7094 -0.1044
C 1.4386 0.8166 -1.9432
O -2.5450 -1.5845 1.6750
H 2.7781 2.1763 0.8524
H -1.3088 -2.2229 -0.6458
C -1.4550 0.2632 0.4602
O -2.1512 -2.9275 1.1466
H 3.3400 1.7162 -1.5142
C -1.2850 -1.0406 1.2041
C 2.3738 1.4339 -1.1213
H -2.1853 0.1175 -0.3360
H -0.5902 -0.9311 2.0395
H 0.5700 1.5395 1.7460
H -1.8529 1.0125 1.1463
H -0.5344 -0.0159 -2.0821
C 0.8134 1.3308 0.7117
SMILES: c1ccc(C[C@@H]2COO2)cc1